Reaction thermochemistry (computed, gas phase, 298.15 K, ±0.9 kcal/mol)

reaction: type; reaction enthalpy (kcal/mol); Gibbs energy of reaction (kcal/mol)
- COP(=O)(OC)Oc1ccc(C(=O)OCCl)o1 + hydrogen chloride (Cl) ⇌ COC(=O)c1ccc(OP(=O)(OC)OC)o1 + chlorine (ClCl): reverse of the chlorination of a saturated carbon; 28.0; 27.1